Computed geometry and vibrations of C=C(C)Cc1cccc(CC#N)c1, C12H13N (isolated molecules, Å, at the energy minimum):

Vibrational wavenumbers, cm⁻¹: 12, 21, 53, 93, 108, 185, 197, 236, 246, 347, 364, 389, 409, 438, 441, 472, 523, 617, 628, 708, 714, 766, 804, 840, 898, 913, 921, 923, 951, 962, 969, 996, 1000, 1019, 1045, 1068, 1113, 1180, 1186, 1200, 1240, 1254, 1301, 1313, 1328, 1349, 1363, 1416, 1451, 1470, 1478, 1484, 1490, 1501, 1528, 1638, 1657, 1706, 2301, 3029, 3034, 3054, 3086, 3090, 3098, 3129, 3141, 3172, 3173, 3179, 3201, 3230
Zero-point energy: 5.879 eV
Entropy at 298.15 K (vibrations below 60 cm^-1 counted as 60): 469.7 J/(mol K)
Rotational constants (GHz): 1.250, 0.495, 0.387

26
C=C(C)Cc1cccc(CC#N)c1
H -1.3975 0.5602 -2.0611
C 0.1159 -1.4853 -1.1324
N 3.1028 0.3237 3.1437
H 0.2499 3.6906 0.3544
H 1.5939 2.9571 2.3433
C 1.0657 0.4053 0.2493
C 2.0827 2.2412 1.6829
H -2.9452 -3.1095 -1.3843
H 2.9085 2.7660 1.1995
H 1.7323 -0.3095 0.7162
C -2.0105 -2.6435 -1.6650
H -1.7633 -2.6127 -2.7176
C -1.1890 -2.1334 -0.7455
C 2.6531 1.1773 2.5072
H -2.4385 -2.6797 0.9139
H -1.3346 2.9374 -1.3821
C 1.1016 1.7399 0.6435
H -1.5749 -1.1487 1.1188
H -0.7055 -2.6635 1.2731
C -0.6590 2.2270 -0.9269
C -1.5019 -2.1618 0.7200
H 0.2564 -1.5744 -2.2104
C 0.1746 -0.0312 -0.7287
C 0.2331 2.6518 0.0507
C -0.6904 0.8930 -1.3124
H 0.9395 -2.0172 -0.6500